Bonds broken and formed (computed, gas phase, 298.15 K, bond dissociation enthalpies in kJ/mol, ±3 kJ/mol)

CC(=O)Oc1ccc2cccc(C(=O)O)c2c1 + Cl (hydrogen chloride) → O=C(O)c1cccc2ccc(Cl)cc12 + CC(=O)O (acetic acid)
Broken: C-O in CC(=O)Oc1ccc2cccc(C(=O)O)c2c1 419.7, Cl-H in Cl (hydrogen chloride) 431.1
Formed: C-Cl in O=C(O)c1cccc2ccc(Cl)cc12 404.8, O-H in CC(=O)O (acetic acid) 457.3
ΔH = 850.8 - 862.1 = -11.3 kJ/mol